Geometry, computed (gas phase, Å, at the energy minimum)

13
C3H7ClOSi
Si 0.1458 -1.2798 0.0839
H 1.5130 -1.7249 -0.2378
C -0.8211 -0.9693 -1.5387
O -1.6696 -0.0968 -1.5928
Cl 1.8167 1.4776 -0.6275
H -0.9084 0.3417 1.5840
H -0.5489 -2.3782 0.7887
H 0.4130 2.4275 0.9858
H -0.4962 1.7408 -0.3764
H 0.8094 0.1986 1.9212
C 0.0774 0.2834 1.1155
H -0.6346 -1.5863 -2.4408
C 0.3037 1.5657 0.3350
SMILES: O=C[SiH2]CCCl

14
C3H7NO2Si
N -0.3137 0.4836 -0.6378
H -2.6187 0.3217 0.5525
H -2.4318 -1.0192 -0.5536
O -0.7573 -1.7216 1.9608
C 0.7485 1.0154 -1.1106
C -2.3830 -0.7377 0.4950
H 0.5396 1.6756 -1.9460
Si 2.4871 0.7090 -0.4436
H -3.0856 -1.3194 1.0809
H 2.8196 -0.7181 -0.5583
H 2.5633 1.1616 0.9531
C -1.0148 -1.0000 1.0437
O 0.0461 -0.3579 0.4445
H 3.4008 1.5071 -1.2807
SMILES: CC(=O)O/N=C\[SiH3]

41
C11H25NO3Si
H 0.8280 -4.5722 1.6573
C 0.2734 3.7448 -0.6722
C 0.1511 -0.8650 -2.2428
H -0.0188 -1.6449 -2.9813
Si -0.1638 -2.3140 1.4310
H -1.5247 4.7903 -1.1984
H 1.6208 1.2186 -1.1924
H -2.1904 -3.6678 1.8826
O -2.0009 -0.0405 -2.5844
H 1.1841 -1.4809 3.3647
H 2.2936 -0.9690 -0.3020
H -0.6331 4.1365 -2.5762
H -0.0363 5.5776 -1.7434
H 0.3440 2.1599 1.3388
H 1.9802 -0.4306 1.3377
C -0.6673 0.3873 0.5661
H -1.5384 0.4405 -0.0860
H 0.3756 4.2123 0.3141
H -2.6209 -2.0095 1.4612
H -0.5057 1.0537 -1.9765
O -0.1757 -1.4803 -1.0139
H 1.2018 -0.5650 -2.2729
N -0.6058 0.2902 -2.6396
C 0.9951 -3.7134 1.0054
C 0.1450 -1.7684 3.1974
H -0.0774 -2.5924 3.8782
H 2.0384 -3.4124 1.1147
C -1.9423 -2.8314 1.2275
H 1.2811 3.5819 -1.0680
O -0.4037 2.5083 -0.5338
H 2.4252 1.6831 0.2982
C 1.5888 1.1143 -0.1062
C -0.5305 4.6171 -1.6049
H -2.1266 -3.1308 0.1962
H -2.3013 0.1770 -3.4689
C 0.1738 -0.8678 0.2463
H -0.4887 -0.9291 3.4871
H -1.0390 0.3540 1.5912
C 1.6253 -0.3588 0.3060
H 0.8413 -4.0320 -0.0256
C 0.2248 1.6287 0.3877
SMILES: CCO[C@@H]1CC[C@@](OCNO)([Si](C)(C)C)C1

42
C18H18ClF2NOSi
H 0.3637 -0.3191 -3.3617
H 3.9255 3.5198 3.3795
Si -2.7314 -0.2147 -2.2163
C -1.3067 -0.5070 -1.0002
H -3.1646 -0.6634 -4.5822
C -3.3317 1.5453 -2.0852
C 0.6331 -0.9877 1.0021
H -0.9934 -1.7126 2.1880
C -0.6967 -1.2880 1.2414
C 4.2851 1.5797 2.5151
O 1.0739 -1.7735 3.1986
H -1.6089 0.1377 -4.4248
C 0.5129 0.3583 -2.5227
H -3.7860 -2.4082 -1.6882
C 0.0562 -0.2111 -1.2078
F -0.1730 1.5061 -2.7996
C 2.6933 -2.1821 1.5287
Cl 1.1807 3.5176 4.0885
C 1.0072 -0.4526 -0.2284
C -1.6419 -1.0467 0.2456
H -2.6723 -1.2992 0.4562
C 2.1620 2.2998 3.3498
H -4.5637 -1.1148 -0.7705
C -2.2552 -0.6172 -3.9798
H -2.5593 2.2501 -2.3880
C 3.7319 0.3479 2.1696
H 1.7227 -1.8090 3.9074
C 1.7033 -1.2139 2.0622
H 5.3308 1.7703 2.3222
F 1.8268 0.6885 -2.4913
H 0.5436 0.9039 3.1975
H 2.0447 -0.2183 -0.4238
C 3.5071 2.5628 3.1066
H -4.9118 -1.3082 -2.4815
H -1.7656 -1.5895 -4.0565
H -3.6221 1.7795 -1.0602
H 4.3501 -0.4119 1.7123
N 3.4749 -2.9345 1.1287
C 2.3869 0.1031 2.4159
H -4.2043 1.6971 -2.7231
C 1.5921 1.0860 3.0087
C -4.1197 -1.3707 -1.7329
SMILES: C[Si](C)(C)c1ccc([C@@](O)(C#N)c2cccc(Cl)c2)cc1C(F)F

27
C8H17FSi
Si -1.2745 0.2691 0.2210
C 0.2109 -0.5584 -0.5756
H -1.5453 2.0469 1.9128
C 1.0940 -1.3482 0.4203
H -0.0686 2.3078 0.9842
F 2.7042 1.0262 0.4436
H 0.9230 1.4827 -1.1487
C -2.3019 -1.0244 1.0972
H 0.7573 -2.3768 0.5379
H 1.2234 0.2427 -2.3528
H 3.3017 -1.4557 0.5444
C 2.5529 0.1813 -0.6649
H -2.6815 -1.7703 0.3971
C -2.2963 1.1014 -1.1061
H -1.7046 1.8326 -1.6594
H -1.7130 -1.5458 1.8536
H 3.3843 0.3991 -1.3331
H 1.0859 -0.8842 1.4087
C 2.5028 -1.2455 -0.1640
H -3.1504 1.6259 -0.6751
H -0.1634 -1.2614 -1.3261
H -2.6801 0.3732 -1.8223
C -0.6908 1.5458 1.4545
H 2.6088 -1.9170 -1.0192
H -3.1589 -0.5720 1.5984
H -0.1029 1.0933 2.2538
C 1.1830 0.4317 -1.2801
SMILES: C[Si](C)(C)[C@@H]1CC[C@H](F)C1

28
C12H14FN
H 0.8356 3.3776 1.1634
H -1.7901 0.0929 -2.9174
H 1.8034 1.1489 0.6068
H -0.0764 -0.7005 -4.3731
C -0.8939 0.1446 2.3751
C 0.2790 0.0419 1.6308
F -1.3226 3.7239 2.5316
C 0.8841 -1.2809 1.3090
C 0.1512 -0.0488 -3.5266
H -1.3850 -0.7557 2.7181
C -0.7989 2.5211 2.2396
H 1.7734 -1.5189 1.8787
H 1.7950 -2.3254 -0.4158
C 0.9033 -1.7880 -0.1230
H -0.8699 1.3400 -2.4385
H 0.9059 0.6508 -3.8937
N -1.0467 0.7122 -3.2121
C 0.2755 -0.9868 -1.1873
H 0.3077 -3.4298 1.2692
C 0.7599 -0.8739 -2.4248
C -1.4441 1.3847 2.6868
H 1.6711 -1.4064 -2.6834
C 0.0310 -2.4477 0.9182
H -2.3518 1.4745 3.2644
H -1.0324 -2.2751 0.8285
C 0.3674 2.4635 1.4968
C 0.8995 1.2161 1.1972
H -0.6313 -0.4548 -0.9185
SMILES: NC/C=C/[C@@H]1C[C@@H]1c1ccc(F)cc1